# Isomers of C4H8O2S, computed (isolated molecules, 298.15 K, machine-learned potential, ±0.3 kcal/mol)

| isomer | relative enthalpy (kcal/mol) |
| --- | --- |
| C[C@@H](CS)C(=O)O | 0.0 |
| CC[C@@H](S)C(=O)O | 0.8 |
| CS[C@@H](C)C(=O)O | 2.4 |
| CSCCC(=O)O | 3.0 |
| CC(=O)OCCS | 8.3 |
| C[S@@](=O)CCC=O | 38.3 |